Computed positions (Å), molecules relaxed and distorted. Atoms in the order of the SMILES, hydrogens last

# C[Si](C)(C)CC(=O)SCc1ccncc1

2.758 eV higher:
atom x y z
C1 1.605 -0.839 -0.042
Si2 1.750 0.656 -1.060
C3 0.754 0.293 -2.641
C4 3.595 0.896 -1.488
C5 1.126 2.159 -0.094
C6 -0.278 2.022 0.236
O7 -1.196 2.031 -0.387
S8 -0.285 1.454 2.044
C9 -2.065 0.920 2.059
C10 -2.071 -0.448 1.476
C11 -2.529 -0.643 0.252
C12 -2.539 -2.027 -0.358
N13 -2.159 -3.108 0.442
C14 -1.788 -2.878 1.802
C15 -1.678 -1.636 2.285
H16 0.537 -1.061 0.311
H17 2.105 -0.720 0.966
H18 2.068 -1.739 -0.455
H19 0.852 1.259 -3.279
H20 1.048 -0.562 -3.173
H21 -0.244 0.339 -2.449
H22 4.191 1.041 -0.634
H23 4.030 0.102 -2.045
H24 3.756 1.802 -2.114
H25 1.838 2.404 0.661
H26 1.110 2.976 -0.967
H27 -2.660 1.641 1.550
H28 -2.356 0.863 3.146
H29 -2.959 0.088 -0.428
H30 -2.887 -2.277 -1.273
H31 -1.370 -3.644 2.277
H32 -1.305 -1.484 3.238

Relaxed:
atom x y z
C1 1.607 -0.871 0.025
Si2 1.786 0.615 -1.083
C3 0.771 0.398 -2.627
C4 3.579 0.922 -1.496
C5 1.165 2.171 -0.170
C6 -0.229 1.961 0.307
O7 -1.211 2.011 -0.398
S8 -0.324 1.529 2.039
C9 -2.029 0.910 2.073
C10 -2.110 -0.480 1.518
C11 -2.571 -0.719 0.227
C12 -2.575 -2.023 -0.255
N13 -2.169 -3.082 0.450
C14 -1.738 -2.843 1.693
C15 -1.687 -1.579 2.263
H16 0.557 -1.100 0.220
H17 2.096 -0.719 0.989
H18 2.055 -1.747 -0.447
H19 0.894 1.243 -3.306
H20 1.066 -0.508 -3.158
H21 -0.288 0.320 -2.380
H22 4.177 1.060 -0.596
H23 3.996 0.077 -2.047
H24 3.693 1.812 -2.117
H25 1.836 2.388 0.661
H26 1.175 3.001 -0.878
H27 -2.640 1.606 1.504
H28 -2.328 0.938 3.120
H29 -2.901 0.099 -0.397
H30 -2.921 -2.227 -1.261
H31 -1.420 -3.708 2.258
H32 -1.311 -1.454 3.269

# O=C(O)CN[C@H](C(=O)O)[C@@H]1CO1

1.387 eV higher:
atom x y z
O1 2.721 -0.236 0.534
C2 2.084 0.103 1.473
O3 2.445 -0.008 2.762
C4 0.756 0.763 1.414
N5 0.209 1.000 0.137
C6 -0.117 -0.290 -0.535
C7 0.170 -0.138 -2.072
O8 0.600 0.910 -2.629
O9 -0.240 -1.232 -2.704
C10 -1.611 -0.700 -0.331
C11 -2.538 0.260 -0.106
O12 -2.097 -0.470 0.959
H13 3.387 -0.481 2.815
H14 0.825 1.733 1.859
H15 0.030 0.205 2.046
H16 0.878 1.382 -0.567
H17 0.481 -1.151 -0.224
H18 -0.067 -1.106 -3.669
H19 -1.913 -1.634 -0.758
H20 -3.721 0.075 -0.396
H21 -2.335 1.406 -0.069

Relaxed:
atom x y z
O1 2.726 -0.273 0.565
C2 2.071 0.089 1.507
O3 2.478 -0.054 2.783
C4 0.718 0.763 1.431
N5 0.203 0.923 0.095
C6 -0.131 -0.316 -0.572
C7 0.137 -0.169 -2.054
O8 0.629 0.794 -2.576
O9 -0.240 -1.266 -2.736
C10 -1.583 -0.709 -0.354
C11 -2.607 0.301 -0.110
O12 -2.077 -0.494 0.964
H13 3.347 -0.473 2.749
H14 0.815 1.740 1.907
H15 0.010 0.197 2.036
H16 0.850 1.436 -0.491
H17 0.495 -1.155 -0.243
H18 -0.027 -1.100 -3.662
H19 -1.872 -1.655 -0.793
H20 -3.636 0.081 -0.365
H21 -2.307 1.339 -0.081

# O=P(O)(O)Oc1cccc(C(F)F)c1

Relaxed:
atom x y z
O1 0.846 -2.547 2.378
P2 -0.089 -2.639 1.266
O3 -1.539 -2.093 1.559
O4 -0.323 -4.089 0.702
O5 0.277 -1.879 -0.068
C6 0.421 -0.495 -0.089
C7 1.336 0.141 0.737
C8 1.463 1.524 0.643
C9 0.698 2.246 -0.263
C10 -0.211 1.582 -1.083
C11 -1.006 2.362 -2.089
F12 -1.401 3.549 -1.559
F13 -2.125 1.685 -2.448
C14 -0.354 0.202 -1.001
H15 -1.704 -2.026 2.504
H16 0.348 -4.694 1.029
H17 1.917 -0.437 1.440
H18 2.165 2.035 1.285
H19 0.794 3.320 -0.326
H20 -0.450 2.582 -2.999
H21 -1.061 -0.328 -1.621

1.675 eV higher:
atom x y z
O1 0.773 -2.560 2.434
P2 -0.142 -2.670 1.210
O3 -1.560 -2.071 1.620
O4 -0.382 -4.061 0.653
O5 0.328 -1.922 -0.087
C6 0.362 -0.543 -0.150
C7 1.343 0.231 0.708
C8 1.461 1.540 0.625
C9 0.692 2.248 -0.252
C10 -0.193 1.620 -1.156
C11 -1.006 2.414 -2.174
F12 -1.320 3.556 -1.587
F13 -2.079 1.666 -2.428
C14 -0.348 0.184 -0.985
H15 -1.731 -2.035 2.527
H16 0.320 -4.650 1.006
H17 1.877 -0.438 1.365
H18 2.174 2.084 1.282
H19 0.808 3.250 -0.373
H20 -0.507 2.559 -3.008
H21 -1.045 -0.296 -1.581

# C=C[C@H](O)CC(=O)CS

Relaxed:
atom x y z
C1 2.617 2.036 -0.175
C2 1.779 1.417 0.652
C3 1.155 0.085 0.383
O4 1.614 -0.411 -0.856
C5 -0.366 0.201 0.389
C6 -1.052 -1.127 0.193
O7 -0.436 -2.165 0.051
C8 -2.561 -1.130 0.128
S9 -3.085 -0.726 -1.564
H10 2.907 1.584 -1.111
H11 3.029 3.003 0.079
H12 1.497 1.879 1.592
H13 1.443 -0.604 1.186
H14 1.292 -1.315 -0.912
H15 -0.719 0.629 1.332
H16 -0.692 0.877 -0.406
H17 -2.991 -0.351 0.755
H18 -2.943 -2.102 0.424
H19 -2.486 -1.777 -2.139

1.330 eV higher:
atom x y z
C1 2.617 2.024 -0.207
C2 1.784 1.383 0.607
C3 1.181 0.058 0.328
O4 1.625 -0.444 -0.806
C5 -0.424 0.097 0.393
C6 -1.035 -1.088 0.135
O7 -0.377 -2.185 0.052
C8 -2.549 -1.146 0.068
S9 -3.087 -0.679 -1.609
H10 2.904 1.561 -1.240
H11 3.039 3.040 0.108
H12 1.428 1.837 1.563
H13 1.527 -0.586 1.121
H14 1.294 -1.271 -0.849
H15 -0.697 0.604 1.323
H16 -0.686 0.900 -0.388
H17 -3.000 -0.319 0.709
H18 -2.910 -2.101 0.458
H19 -2.469 -1.762 -2.132